## Calculated bond lengths and angles of C[C@](O)(C#N)Cc1nc(NCn2cnnc2CCN)ccc1Br (gas phase, atoms numbered as in the SMILES, hydrogens last)

bond: length (Å)
C1-C2: 1.528
C2-O3: 1.404
C2-C4: 1.492
C4#N5: 1.157
C2-C6: 1.536
C6-C7: 1.505
C7:N8: 1.342
N8:C9: 1.324
C9-N10: 1.385
N10-C11: 1.429
C11-N12: 1.460
N12:C13: 1.362
C13:N14: 1.306
N14:N15: 1.381
N15:C16: 1.312
C16-C17: 1.490
C17-C18: 1.524
C18-N19: 1.468
C9:C20: 1.401
C20:C21: 1.377
C21:C22: 1.394
C22-Br23: 1.889
C22:C7: 1.393
C16:N12: 1.363

angle: value (degrees)
C1-C2-O3: 112.6
C1-C2-C4: 107.7
C1-C2-C6: 112.9
O3-C2-C4: 108.6
O3-C2-C6: 108.7
C4-C2-C6: 106.0
C2-C4-N5: 178.9
C2-C6-C7: 116.8
C6-C7-N8: 118.1
C6-C7-C22: 121.7
N8-C7-C22: 120.1
C7-N8-C9: 119.9
N8-C9-N10: 116.0
N8-C9-C20: 123.3